**Computed proton affinities (gas phase, 298.15 K, from a machine-learned potential, ±0.5 kcal/mol)**

C=CC(C)CCS

{"ion_formed": "C=CC(C)CC[SH2+]", "atom": "S", "proton_affinity_kcal_per_mol": 195.0}

C=CCCC(C)C(C)=O

{"ion_formed": "C=CCCC(C)C(C)=[OH+]", "atom": "O", "proton_affinity_kcal_per_mol": 203.7}

C=CCCC(C)C=O

{"ion_formed": "C=CCCC(C)C=[OH+]", "atom": "O", "proton_affinity_kcal_per_mol": 196.7}

C=CCCC(C)N

{"ion_formed": "C=CCCC(C)[NH3+]", "atom": "N", "proton_affinity_kcal_per_mol": 226.6}

C=CCCC(C)NC(C)=O

{"ion_formed": "C=CCCC(C)NC(C)=[OH+]", "atom": "O", "proton_affinity_kcal_per_mol": 219.3}

C=CCCC(C)O

{"ion_formed": "C=CCCC(C)[OH2+]", "atom": "O", "proton_affinity_kcal_per_mol": 200.9}

C=CCCC(C)OO

{"ion_formed": "C=CCCC(C)[OH+]O", "atom": "O", "proton_affinity_kcal_per_mol": 195.8}
{"ion_formed": "C=CCCC(C)O[OH2+]", "atom": "O", "proton_affinity_kcal_per_mol": 189.6}